Conformers of COC(=O)c1nc([C@H](N)N(C)C)nnc1B(O)O, calculated (isolated molecules, atoms numbered as in the SMILES, hydrogens last, machine-learned potential, ±0.1 kcal/mol):

{"conformer": "1", "shape": "C1-O2-C3-O4 5°; O2-C3-C5-N6 -107°; N6-C7-C8-N9 37°; C7-C8-N9-H23 -39°; C7-C8-N10-C11 76°; hydrogen bond O17-H···N14 2.24 Å", "delta_e_kcal_per_mol": 0.00}
{"conformer": "2", "shape": "C1-O2-C3-O4 -3°; O2-C3-C5-N6 94°; N6-C7-C8-N9 -153°; C7-C8-N9-H23 -35°; C7-C8-N10-C11 -161°; hydrogen bond O18-H···N14 2.25 Å", "delta_e_kcal_per_mol": 0.14}
{"conformer": "3", "shape": "C1-O2-C3-O4 4°; O2-C3-C5-N6 -102°; N6-C7-C8-N9 160°; C7-C8-N9-H23 44°; C7-C8-N10-C11 -82°; hydrogen bond O18-H···N14 2.25 Å", "delta_e_kcal_per_mol": 0.99}
{"conformer": "4", "shape": "C1-O2-C3-O4 0°; O2-C3-C5-N6 -1°; N6-C7-C8-N9 37°; C7-C8-N9-H23 -167°; C7-C8-N10-C11 -73°", "delta_e_kcal_per_mol": 3.61}
{"conformer": "5", "shape": "C1-O2-C3-O4 0°; O2-C3-C5-N6 1°; N6-C7-C8-N9 34°; C7-C8-N9-H23 -36°; C7-C8-N10-C11 75°", "delta_e_kcal_per_mol": 5.10}